# Electron affinities of radicals, calculated (isolated molecules, 298.15 K, ±2 kJ/mol)

radical: anion; electron affinity (kJ/mol)
- [O]CCC=CC(=O)Cc1ccncc1: O=C(C=CCC[O-])Cc1ccncc1; 263.0
- O=C([CH]c1ccncc1)C=CCCO: O=C(C=CCCO)[CH-]c1ccncc1; 271.0